# Reaction thermochemistry (calculated, isolated molecules, 298.15 K, ±0.7 kcal/mol)

reaction: type | ΔH (kcal/mol) | Gibbs energy of reaction (kcal/mol) | log10 K
- C#CC=CN(C)CC(C)(C)C + 1,3-butadiene, C=CC=C → C#CC1CC=CCC1N(C)CC(C)(C)C: Diels-Alder reaction with 1,3-butadiene | -29.0 | -13.7 | 10.1
- C#CC=CN(C)CC(C)(C)C + water, O → C#CCC(O)N(C)CC(C)(C)C: addition of water to the C=C bond | -4.9 | 6.7 | -4.9
- C#CC=CN(C)CC(C)(C)C + methane, C → C#CC=CN(C)CC(C)C + ethane, CC: exchange of groups with methane | 4.4 | 2.9 | -2.1
- C#CC=CN(C)CC(C)(C)C + bromine, BrBr → C#CC(Br)C(Br)N(C)CC(C)(C)C: addition of bromine to the C=C bond | -20.0 | -8.2 | 6.0
- C#CC=CN(C)CC(C)(C)C + hydrogen, [H][H] → C=CC=CN(C)CC(C)(C)C: hydrogenation of the C#C bond to C=C | -41.0 | -32.0 | 23.5
- C#CC=CN(C)CC(C)(C)C + hydrogen chloride, Cl → C#CCC(Cl)N(C)CC(C)(C)C: addition of hydrogen chloride to the C=C bond | -10.9 | 0.0 | 0.0
- C#CC=CN(C)CC(C)(C)C + chlorine, ClCl → C#CC=CN(C)CC(C)(C)CCl + hydrogen chloride, Cl: chlorination of a saturated carbon | -29.1 | -28.2 | 20.7
- C#CC=CN(C)CC(C)(C)C + hydrogen bromide, Br → C#CCC(Br)N(C)CC(C)(C)C: addition of hydrogen bromide to the C=C bond | -12.8 | -1.4 | 1.0
- C#Cc1ccc(C#C)nn1 + nitric acid, O[N+](=O)[O-] → C#Cc1cc([N+](=O)[O-])c(C#C)nn1 + water, O: nitration of the aromatic ring with nitric acid | -20.9 | -20.1 | 14.7
- C#Cc1ccc(C#C)nn1 + chlorine, ClCl → C#Cc1cc(Cl)c(C#C)nn1 + hydrogen chloride, Cl: chlorination of the aromatic ring | -27.2 | -27.1 | 19.9
- C#Cc1ccc(C#C)nn1 + methane, C → acetylene, C#C + C#Cc1ccc(C)nn1: exchange of groups with methane | 3.5 | 2.5 | -1.8
- C#Cc1ccc(C#C)nn1 + hydrogen, [H][H] → C#Cc1ccc(C=C)nn1: hydrogenation of the C#C bond to C=C | -44.5 | -36.1 | 26.4